Computed forces (nN, ±0.014) and positions (pm), distorted molecules. Atoms in the order of the SMILES, hydrogens last

CS/C=C/[C@@H](O)OC(F)(F)F

Energy above the relaxed shape: 161 zJ

atom,Fx (nN),Fy (nN),Fz (nN),x (pm),y (pm),z (pm)
C1,-2.068,-5.795,-0.891,-186.3,-188.8,288.9
S2,0.169,2.071,-1.504,-226.2,-43.4,201.3
C3,0.343,-6.325,4.676,-77.4,-20.4,107.9
C4,-4.908,5.235,-1.555,-54.8,51.2,4.0
C5,5.458,4.349,-4.590,71.1,68.4,-59.1
O6,-1.121,-3.566,3.360,159.3,-29.4,-37.9
O7,-3.845,-1.203,2.707,46.1,62.9,-207.7
C8,2.600,-0.855,0.455,121.4,126.6,-289.8
F9,-0.022,-0.628,-1.969,86.8,97.8,-411.5
F10,0.144,3.038,0.398,118.2,255.9,-276.5
F11,-0.068,0.344,-0.631,253.2,90.5,-270.9
H12,-0.228,3.272,1.533,-175.8,-286.0,222.6
H13,1.481,0.503,1.014,-99.2,-182.7,348.3
H14,1.266,0.877,-0.948,-272.9,-214.5,356.0
H15,-0.533,0.998,-0.053,-0.5,-94.3,138.2
H16,1.764,-1.121,-0.509,-136.7,124.2,-21.1
H17,-1.887,-2.468,-0.515,121.1,172.6,-39.7
H18,1.453,1.274,-0.974,247.2,-15.4,-66.9

CC(=O)[C@@H](O)/C=C\C(=O)[C@H]1CO1

Energy above the relaxed shape: 187 zJ

atom,Fx (nN),Fy (nN),Fz (nN),x (pm),y (pm),z (pm)
C1,0.912,0.468,0.709,-238.1,66.4,130.2
C2,25.329,6.087,9.346,-264.3,-24.7,14.5
O3,-27.859,-6.439,-10.019,-362.1,-47.6,-21.2
C4,1.755,-0.050,-0.099,-144.8,-90.4,-55.9
O5,-0.248,0.095,0.082,-191.3,-173.3,-159.0
C6,-0.054,-0.262,0.058,-53.6,13.0,-114.9
C7,0.106,0.065,0.019,63.1,57.8,-66.3
C8,-0.096,-0.021,-0.012,124.2,10.9,59.5
O9,0.038,0.008,-0.020,62.6,-44.2,149.1
C10,0.025,0.035,-0.056,271.9,30.0,74.8
C11,-0.019,-0.007,0.034,361.4,-3.8,-36.8
O12,0.006,-0.017,0.003,333.2,131.7,-4.5
H13,-0.005,0.098,0.065,-173.8,16.6,202.5
H14,-0.015,-0.026,-0.029,-332.4,96.0,175.1
H15,0.003,0.036,0.070,-184.0,154.5,95.6
H16,0.035,-0.037,-0.069,-91.8,-148.4,20.1
H17,0.067,-0.079,-0.081,-287.9,-166.3,-155.9
H18,0.012,0.021,-0.028,-87.5,50.2,-210.9
H19,-0.012,0.022,0.014,120.7,129.1,-123.6
H20,0.003,-0.007,0.018,308.0,21.4,176.4
H21,0.004,0.006,0.005,318.3,-38.8,-129.8
H22,0.010,0.005,-0.006,461.8,-37.0,-14.1

[N-]=[N+]=NC(=O)CC(F)(F)F

Energy above the relaxed shape: 673 zJ

atom,Fx (nN),Fy (nN),Fz (nN),x (pm),y (pm),z (pm)
N1,14.728,-4.670,-9.454,-322.7,43.6,254.1
N2,-11.133,3.101,9.568,-216.1,10.9,187.9
N3,-7.292,-1.900,8.983,-97.6,-35.4,153.8
C4,-0.315,5.052,-8.322,-61.4,16.4,42.2
O5,1.739,-1.244,0.630,-124.3,104.5,-18.1
C6,8.935,23.409,3.708,57.2,-51.3,-9.0
C7,-1.818,-5.480,-4.658,119.4,15.7,-131.2
F8,-1.115,1.944,0.966,156.2,138.6,-130.7
F9,0.724,-0.579,0.087,229.4,-54.4,-160.8
F10,1.882,1.489,3.673,35.5,-9.1,-247.3
H11,-1.218,-20.133,-1.246,51.6,-139.5,-9.4
H12,-5.114,-0.988,-3.933,160.6,-29.4,81.7